# Conformers, calculated (gas phase, atoms numbered as in the SMILES, hydrogens last, machine-learned potential, ±0.1 kcal/mol)

## C/C(=C/CCl)c1ccco1

conformer: shape | ΔE (kcal/mol)
- 1: C2-C3-C4-Cl5 97°; C1-C2-C6-C7 147° | 0.00
- 2: C2-C3-C4-Cl5 123°; C1-C2-C6-C7 6° | 0.70
- 3: C2-C3-C4-Cl5 -131°; C1-C2-C6-C7 143° | 1.23

## C=C(CO/C=C/N)N(C)C

- 1: C1-C2-C3-O4 -101°; C2-C3-O4-C5 -178°; C3-O4-C5-C6 1°; C5-C6-N7-H17 8°; C1-C2-N8-C9 145° | 0.00
- 2: C1-C2-C3-O4 101°; C2-C3-O4-C5 178°; C3-O4-C5-C6 3°; C5-C6-N7-H17 132°; C1-C2-N8-C9 -144° | 0.05
- 3: C1-C2-C3-O4 -108°; C2-C3-O4-C5 71°; C3-O4-C5-C6 142°; C5-C6-N7-H17 137°; C1-C2-N8-C9 147° | 0.32
- 4: C1-C2-C3-O4 -106°; C2-C3-O4-C5 73°; C3-O4-C5-C6 138°; C5-C6-N7-H17 -12°; C1-C2-N8-C9 145° | 0.55
- 5: C1-C2-C3-O4 -108°; C2-C3-O4-C5 66°; C3-O4-C5-C6 -146°; C5-C6-N7-H17 11°; C1-C2-N8-C9 146° | 0.60

## CC(C)(C)c1cncc(OC(=O)c2ncon2)c1B(O)O

- 1: C1-C2-C5-C6 104°; C8-C9-O10-C11 95°; C9-O10-C11-O12 6°; O10-C11-C13-N14 180°; C9-C18-B19-O20 68°; hydrogen bond O20-H···O12 2.17 Å | 0.00
- 2: C1-C2-C5-C6 -15°; C8-C9-O10-C11 -65°; C9-O10-C11-O12 0°; O10-C11-C13-N14 -179°; C9-C18-B19-O20 72° | 2.38
- 3: C1-C2-C5-C6 -175°; C8-C9-O10-C11 100°; C9-O10-C11-O12 4°; O10-C11-C13-N14 -172°; C9-C18-B19-O20 79°; hydrogen bond O20-H···O12 2.27 Å | 2.59
- 4: C1-C2-C5-C6 16°; C8-C9-O10-C11 68°; C9-O10-C11-O12 0°; O10-C11-C13-N14 4°; C9-C18-B19-O20 -67° | 2.88

## CCc1ccnc(F)c1

- 1: C1-C2-C3-C4 -89° | 0.00
- 2: C1-C2-C3-C4 180° | 0.41